# Computed bond strengths (gas phase, 298.15 K, ±0.5 kcal/mol)

## NCCOC(=O)CF

bond: radicals formed | bond dissociation enthalpy (kcal/mol)
- C-F: [CH2]C(=O)OCCN + fluorine atom ([F]) | 104.6
- N-H: [NH]CCOC(=O)CF + hydrogen atom ([H]) | 101.1
- C-O: NCC[O] + O=[C]CF | 99.7
- C-H: NC[CH]OC(=O)CF + hydrogen atom ([H]) | 99.1
- C-H: NCCOC(=O)[CH]F + hydrogen atom ([H]) | 93.5
- C-O: [CH2]CN + [O]C(=O)CF | 92.5
- C-C: NCCO[C]=O + [CH2]F | 90.8
- C-H: N[CH]COC(=O)CF + hydrogen atom ([H]) | 89.0
- C-N: amino radical ([NH2]) + [CH2]COC(=O)CF | 87.3
- C-C: [CH2]N + [CH2]OC(=O)CF | 83.6

## NCCOC(=O)CO

- O-H: NCCOC(=O)C[O] + hydrogen atom ([H]) | 109.5
- C-O: NCC[O] + O=[C]CO | 101.6
- N-H: [NH]CCOC(=O)CO + hydrogen atom ([H]) | 100.9
- C-H: NC[CH]OC(=O)CO + hydrogen atom ([H]) | 98.9
- C-O: [CH2]CN + [O]C(=O)CO | 93.7
- C-O: [CH2]C(=O)OCCN + hydroxyl radical ([OH]) | 91.1
- C-C: NCCO[C]=O + [CH2]O | 90.7
- C-H: N[CH]COC(=O)CO + hydrogen atom ([H]) | 89.4
- C-N: amino radical ([NH2]) + [CH2]COC(=O)CO | 87.1
- C-H: NCCOC(=O)[CH]O + hydrogen atom ([H]) | 84.9
- C-C: [CH2]N + [CH2]OC(=O)CO | 83.6